## Tautomers (calculated, isolated molecules, 298.15 K, from a machine-learned potential, ±0.4 kcal/mol)

tautomer A              tautomer B            ΔH (A to B) (kcal/mol)  ΔG (A to B) (kcal/mol)
N=C(O)CCCN              NCCCC(N)=O            -12.5                   -11.9
NCCC=C(N)O              NCCCC(N)=O            -19.8                   -20.0
COc1cnc(S)[nH]1         COc1c[nH]c(S)n1       -3.0                    -2.6
COc1c[nH]c(=S)[nH]1     COc1c[nH]c(S)n1       3.5                     2.7
C=Cc1coc(=S)[nH]1       C=Cc1coc(S)n1         2.0                     1.7
CC(C)C=C(N)O            CC(C)CC(N)=O          -24.5                   -24.8
CC(C)CC(=N)O            CC(C)CC(N)=O          -12.2                   -12.7
CN=C(O)NC=C(N)O         CNC(=O)NCC(N)=O       -36.9                   -37.6
CNC(=O)NCC(=N)O         CNC(=O)NCC(N)=O       -11.2                   -11.6
CN=C(O)NCC(N)=O         CNC(=O)NCC(N)=O       -17.2                   -17.4
CNC(O)=NCC(N)=O         CNC(=O)NCC(N)=O       -13.5                   -14.1
COCCC(O)=S              COCCC(=O)S            -4.2                    -4.6
COCC=C(O)S              COCCC(=O)S            -15.1                   -15.5
[O-][N+](O)=Cc1nnns1    O=[N+]([O-])Cc1nnns1  -7.0                    -7.9
O=[N+]([O-])C=C1NN=NS1  O=[N+]([O-])Cc1nnns1  -6.2                    -6.9
[O-][N+](O)=C=C1NN=NS1  O=[N+]([O-])Cc1nnns1  -43.8                   -44.7
[O-][N+](O)=C=C1N=NNS1  O=[N+]([O-])Cc1nnns1  -62.0                   -61.0
NC1=CCC(=S)O1           Nc1ccc(S)o1           -2.5                    -2.9
N=C1CC=C(S)O1           Nc1ccc(S)o1           -4.0                    -4.0
N=C1CCC(=S)O1           Nc1ccc(S)o1           5.3                     5.2
O=NCn1cnnc1             ON=Cn1cnnc1           -16.9                   -16.4
CS(=O)(=O)C=C(N)S       CS(=O)(=O)CC(N)=S     -12.0                   -11.7
CS(=O)(=O)CC(=N)S       CS(=O)(=O)CC(N)=S     -10.5                   -10.2
C=CCC=C=[N+]([O-])O     C=CCC=C[N+](=O)[O-]   -38.2                   -37.4
C#CCN=C(O)CC            C#CCNC(=O)CC          -12.9                   -14.1
C#CCNC(O)=CC            C#CCNC(=O)CC          -24.9                   -25.7